**Deprotonation enthalpies, calculated (isolated molecules, 298.15 K, machine-learned potential, ±2 kJ/mol)**

**O=CC(O)C(O)Oc1ccccc1**

| ion formed | atom | deprotonation enthalpy (kJ/mol) |
| --- | --- | --- |
| O=CC(O)C([O-])Oc1ccccc1 | O | 1427 |
| O=C[C-](O)C(O)Oc1ccccc1 | C | 1443 |

**CS(=O)c1cccc(P(C)(C)=O)c1**

| ion formed | atom | deprotonation enthalpy (kJ/mol) |
| --- | --- | --- |
| [CH2-]S(=O)c1cccc(P(C)(C)=O)c1 | C | 1520 |

**CC(C)C1CC(S(C)(=O)=O)OC1=O**

| ion formed | atom | deprotonation enthalpy (kJ/mol) |
| --- | --- | --- |
| CC(C)[C-]1CC(S(C)(=O)=O)OC1=O | C | 1476 |
| [CH2-]S(=O)(=O)C1CC(C(C)C)C(=O)O1 | C | 1493 |
| CC(C)C1C[C-](S(C)(=O)=O)OC1=O | C | 1515 |

**NC(=O)c1nocc1F**

| ion formed | atom | deprotonation enthalpy (kJ/mol) |
| --- | --- | --- |
| [NH-]C(=O)c1nocc1F | N | 1471 |

**CC(=O)NCC(N)CN**

| ion formed | atom | deprotonation enthalpy (kJ/mol) |
| --- | --- | --- |
| CC(=O)[N-]CC(N)CN | N | 1488 |
| [CH2-]C(=O)NCC(N)CN | C | 1555 |
| CC(=O)NCC([NH-])CN | N | 1573 |

**CN(C)C(C)(C)CS**

| ion formed | atom | deprotonation enthalpy (kJ/mol) |
| --- | --- | --- |
| CN(C)C(C)(C)C[S-] | S | 1477 |

**CN(C)c1cc(CO)[nH]n1**

| ion formed | atom | deprotonation enthalpy (kJ/mol) |
| --- | --- | --- |
| CN(C)c1cc(CO)[n-]n1 | N | 1452 |
| CN(C)c1cc(C[O-])[nH]n1 | O | 1510 |